# Tautomeric equilibria, calculated (gas phase, 298.15 K, machine-learned potential, ±1.9 kJ/mol)

tautomer A: tautomer B; ΔH (A to B) (kJ/mol); ΔG (A to B) (kJ/mol)
- CC(C)C(=N)C(O)OCF: CC(C)C(N)C(=O)OCF; -60; -63
- CC(C)=C(N)C(O)OCF: CC(C)C(N)C(=O)OCF; -75; -74
- CC(C)C(N)=C(O)OCF: CC(C)C(N)C(=O)OCF; -85; -86